Computed bond dissociation enthalpies (isolated molecules, 298.15 K, ±0.5 kcal/mol):

COC(=O)CC(N)CS(C)(=O)=O

bond: radicals formed, bond dissociation enthalpy (kcal/mol)
C-S: COC(=O)CC(N)C[S](=O)=O + methyl radical ([CH3]), 72.9
C-S: [CH2]C(N)CC(=O)OC + C[S](=O)=O, 73.1
C-C: [CH2]C(=O)OC + CS(=O)(=O)C[CH]N, 76.7
C-N: COC(=O)C[CH]CS(C)(=O)=O + amino radical ([NH2]), 84.5
C-C: COC(=O)C[CH]N + [CH2]S(C)(=O)=O, 86.5
C-O: methyl radical ([CH3]) + CS(=O)(=O)CC(N)CC([O])=O, 89.4
C-H: COC(=O)C[C](N)CS(C)(=O)=O + hydrogen atom ([H]), 91.0
C-H: COC(=O)[CH]C(N)CS(C)(=O)=O + hydrogen atom ([H]), 95.8
C-C: CO[C]=O + [CH2]C(N)CS(C)(=O)=O, 96.0
C-H: [CH2]OC(=O)CC(N)CS(C)(=O)=O + hydrogen atom ([H]), 99.8
C-H: COC(=O)CC(N)[CH]S(C)(=O)=O + hydrogen atom ([H]), 99.9
C-O: methoxy radical (C[O]) + CS(=O)(=O)CC(N)C[C]=O, 101.6
N-H: COC(=O)CC([NH])CS(C)(=O)=O + hydrogen atom ([H]), 102.3
C-H: [CH2]S(=O)(=O)CC(N)CC(=O)OC + hydrogen atom ([H]), 104.8

COC(=O)CC(N)C[N+](=O)[O-]

C-N: [CH2]C(N)CC(=O)OC + O=[N+][O-], 62.2
C-C: [CH2]C(=O)OC + N[CH]C[N+](=O)[O-], 77.4
C-C: COC(=O)C[CH]N + [CH2][N+](=O)[O-], 83.7
C-N: COC(=O)C[CH]C[N+](=O)[O-] + amino radical ([NH2]), 87.5
C-H: COC(=O)C[C](N)C[N+](=O)[O-] + hydrogen atom ([H]), 89.9
C-O: methyl radical ([CH3]) + NC(CC([O])=O)C[N+](=O)[O-], 90.2
C-C: CO[C]=O + [CH2]C(N)C[N+](=O)[O-], 95.9
C-H: COC(=O)[CH]C(N)C[N+](=O)[O-] + hydrogen atom ([H]), 96.5
C-H: COC(=O)CC(N)[CH][N+](=O)[O-] + hydrogen atom ([H]), 96.7
C-H: [CH2]OC(=O)CC(N)C[N+](=O)[O-] + hydrogen atom ([H]), 100.2
N-H: COC(=O)CC([NH])C[N+](=O)[O-] + hydrogen atom ([H]), 101.9
C-O: methoxy radical (C[O]) + NC(C[C]=O)C[N+](=O)[O-], 102.2

COC(=O)CC(N)Cc1ccccc1

C-C: COC(=O)C[CH]N + benzyl radical ([CH2]c1ccccc1), 72.0
C-C: [CH2]C(=O)OC + N[CH]Cc1ccccc1, 81.1
C-O: methyl radical ([CH3]) + NC(CC([O])=O)Cc1ccccc1, 88.3
C-N: COC(=O)C[CH]Cc1ccccc1 + amino radical ([NH2]), 88.5
C-H: COC(=O)CC(N)[CH]c1ccccc1 + hydrogen atom ([H]), 91.0
C-H: COC(=O)C[C](N)Cc1ccccc1 + hydrogen atom ([H]), 91.5
C-C: CO[C]=O + [CH2]C(N)Cc1ccccc1, 96.0
C-H: COC(=O)[CH]C(N)Cc1ccccc1 + hydrogen atom ([H]), 96.2
C-H: [CH2]OC(=O)CC(N)Cc1ccccc1 + hydrogen atom ([H]), 100.3
C-O: methoxy radical (C[O]) + NC(C[C]=O)Cc1ccccc1, 100.8
N-H: COC(=O)CC([NH])Cc1ccccc1 + hydrogen atom ([H]), 101.4
C-C: [CH2]C(N)CC(=O)OC + phenyl radical ([c]1ccccc1), 104.4
C-H: COC(=O)CC(N)Cc1[c]cccc1 + hydrogen atom ([H]), 112.5
C-H: COC(=O)CC(N)Cc1c[c]ccc1 + hydrogen atom ([H]), 112.5
C-H: COC(=O)CC(N)Cc1cc[c]cc1 + hydrogen atom ([H]), 112.9

COCC(N)CC(C)C

C-C: [CH2]OC + CC(C)C[CH]N, 80.6
C-C: COC[CH]N + [CH2]C(C)C, 82.7
C-O: methyl radical ([CH3]) + CC(C)CC(N)C[O], 83.7
C-O: methoxy radical (C[O]) + [CH2]C(N)CC(C)C, 87.3
C-N: COC[CH]CC(C)C + amino radical ([NH2]), 87.5
C-C: [CH2]C(N)COC + isopropyl radical (C[CH]C), 87.7
C-C: C[CH]CC(N)COC + methyl radical ([CH3]), 87.7
C-H: COC[C](N)CC(C)C + hydrogen atom ([H]), 91.2
C-H: CO[CH]C(N)CC(C)C + hydrogen atom ([H]), 96.1
C-H: [CH2]OCC(N)CC(C)C + hydrogen atom ([H]), 96.4
C-H: COCC(N)C[C](C)C + hydrogen atom ([H]), 96.6
C-H: COCC(N)[CH]C(C)C + hydrogen atom ([H]), 101.0
N-H: COCC([NH])CC(C)C + hydrogen atom ([H]), 101.6
C-H: [CH2]C(C)CC(N)COC + hydrogen atom ([H]), 101.7

COCC(N)CC(N)=O

C-C: [CH2]OC + N[CH]CC(N)=O, 81.3
C-C: COC[CH]N + [CH2]C(N)=O, 82.3
C-O: methyl radical ([CH3]) + NC(=O)CC(N)C[O], 84.3
C-O: methoxy radical (C[O]) + [CH2]C(N)CC(N)=O, 87.8
C-N: COC[CH]CC(N)=O + amino radical ([NH2]), 88.2
C-C: [CH2]C(N)COC + N[C]=O, 90.0
C-H: COC[C](N)CC(N)=O + hydrogen atom ([H]), 91.6
C-H: CO[CH]C(N)CC(N)=O + hydrogen atom ([H]), 96.1
C-H: COCC(N)[CH]C(N)=O + hydrogen atom ([H]), 96.2
C-H: [CH2]OCC(N)CC(N)=O + hydrogen atom ([H]), 96.7
C-N: COCC(N)C[C]=O + amino radical ([NH2]), 100.4
N-H: COCC([NH])CC(N)=O + hydrogen atom ([H]), 102.9
N-H: COCC(N)CC([NH])=O + hydrogen atom ([H]), 114.1

COCC(N)CNC(C)=O

C-C: COC[CH]N + [CH2]NC(C)=O, 78.6
C-C: [CH2]OC + CC(=O)NC[CH]N, 80.2
C-O: methyl radical ([CH3]) + CC(=O)NCC(N)C[O], 83.7
C-O: methoxy radical (C[O]) + [CH2]C(N)CNC(C)=O, 87.1
C-C: COCC(N)CN[C]=O + methyl radical ([CH3]), 88.3
C-N: COC[CH]CNC(C)=O + amino radical ([NH2]), 89.2
C-H: COC[C](N)CNC(C)=O + hydrogen atom ([H]), 92.6
C-H: COCC(N)[CH]NC(C)=O + hydrogen atom ([H]), 93.4
C-H: CO[CH]C(N)CNC(C)=O + hydrogen atom ([H]), 96.2
C-H: [CH2]OCC(N)CNC(C)=O + hydrogen atom ([H]), 97.3
C-N: COCC(N)C[NH] + acetyl radical (C[C]=O), 97.5
C-N: [CH2]C(N)COC + CC([NH])=O, 97.7
C-H: [CH2]C(=O)NCC(N)COC + hydrogen atom ([H]), 99.0
N-H: COCC([NH])CNC(C)=O + hydrogen atom ([H]), 100.6
N-H: COCC(N)C[N]C(C)=O + hydrogen atom ([H]), 108.1

COCC(N)COC

C-C: [CH2]OC + COC[CH]N, 80.4
C-O: methyl radical ([CH3]) + COCC(N)C[O], 83.9
C-O: methoxy radical (C[O]) + [CH2]C(N)COC, 86.4
C-N: COC[CH]COC + amino radical ([NH2]), 89.2
C-H: COC[C](N)COC + hydrogen atom ([H]), 91.6
C-H: CO[CH]C(N)COC + hydrogen atom ([H]), 96.3
C-H: [CH2]OCC(N)COC + hydrogen atom ([H]), 96.3
N-H: COCC([NH])COC + hydrogen atom ([H]), 101.1

COCC(N)C[N+](=O)[O-]

C-N: [CH2]C(N)COC + O=[N+][O-], 62.3
C-C: [CH2]OC + N[CH]C[N+](=O)[O-], 78.1
C-C: COC[CH]N + [CH2][N+](=O)[O-], 84.3
C-O: methyl radical ([CH3]) + NC(C[O])C[N+](=O)[O-], 85.0
C-N: COC[CH]C[N+](=O)[O-] + amino radical ([NH2]), 87.4
C-O: methoxy radical (C[O]) + [CH2]C(N)C[N+](=O)[O-], 88.0
C-H: COC[C](N)C[N+](=O)[O-] + hydrogen atom ([H]), 90.6
C-H: CO[CH]C(N)C[N+](=O)[O-] + hydrogen atom ([H]), 95.9
C-H: [CH2]OCC(N)C[N+](=O)[O-] + hydrogen atom ([H]), 97.7
C-H: COCC(N)[CH][N+](=O)[O-] + hydrogen atom ([H]), 98.0
N-H: COCC([NH])C[N+](=O)[O-] + hydrogen atom ([H]), 101.9